Bonds broken and formed (calculated, isolated molecules, 298.15 K, bond dissociation enthalpies in kcal/mol, ±0.5 kcal/mol)

Cc1c[nH]c(C(F)(F)F)n1 + F → FF + Cc1c[nH]c(C(F)F)n1: ΔH 120.6 kcal/mol
  broken: F-C in Cc1c[nH]c(C(F)(F)F)n1 119.8, F-H in F 136.3
  formed: F-F in FF 38.3, C-H in Cc1c[nH]c(C(F)F)n1 97.2